Conformers of COc1ccc(S(=O)(=O)Nc2cccc(S(C)(=O)=O)c2)nn1 (computed, gas phase, atoms numbered as in the SMILES, hydrogens last, ±0.004 eV):

conformer: shape | ΔE (eV)
1: C1-O2-C3-C4 173°; C5-C6-S7-O8 -12°; C6-S7-N10-C11 56°; S7-N10-C11-C12 77°; C14-C15-S16-C17 100° | 0.000
2: C1-O2-C3-C4 -179°; C5-C6-S7-O8 105°; C6-S7-N10-C11 56°; S7-N10-C11-C12 69°; C14-C15-S16-C17 -100° | 0.027
3: C1-O2-C3-C4 179°; C5-C6-S7-O8 117°; C6-S7-N10-C11 50°; S7-N10-C11-C12 -134°; C14-C15-S16-C17 -99° | 0.053
4: C1-O2-C3-C4 -180°; C5-C6-S7-O8 103°; C6-S7-N10-C11 62°; S7-N10-C11-C12 -113°; C14-C15-S16-C17 98° | 0.063